Electron affinities of radicals (calculated, isolated molecules, 298.15 K, ±0.02 eV)

radical: anion, electron affinity (eV)
- COC(=O)CN=C(C[NH])OC: COC(=O)CN=C(C[NH-])OC, 1.215
- COC(=O)[CH]N=C(C)OC: COC(=O)[CH-]N=C(C)OC, 1.482
- COC(=O)[CH]N=C(CC1CC1)OC: COC(=O)[CH-]N=C(CC1CC1)OC, 1.541
- COC(=O)[CH]N=C(CN)OC: COC(=O)[CH-]N=C(CN)OC, 1.623
- COC(=O)[CH]N=C(C[Si](C)(C)C)OC: COC(=O)[CH-]N=C(C[Si](C)(C)C)OC, 1.644
- COC(=O)[CH]C(=NCc1ccc(C)cc1)OC: COC(=O)[CH-]C(=NCc1ccc(C)cc1)OC, 2.549
- COC(=O)[CH]C(=NCc1ccco1)OC: COC(=O)[CH-]C(=NCc1ccco1)OC, 2.668